## Deprotonation enthalpies, computed (isolated molecules, 298.15 K, machine-learned potential, ±2 kJ/mol)

### CC(=O)CC1C=COC1

ion formed: atom | deprotonation enthalpy (kJ/mol)
- CC(=O)[CH-]C1C=COC1: C | 1514
- [CH2-]C(=O)CC1C=COC1: C | 1519

### CC(=O)NC1C=COC1

- CC(=O)[N-]C1C=COC1: N | 1488
- [CH2-]C(=O)NC1C=COC1: C | 1561

### CC(=O)OC1C=COC1

- [CH2-]C(=O)OC1C=COC1: C | 1540